Bonds broken and formed, computed (gas phase, 298.15 K, bond dissociation enthalpies in kJ/mol, ±2 kJ/mol)

ClC1CC(Br)CO1 + Cl (hydrogen chloride) → ClC1COC(Cl)C1 + Br (hydrogen bromide): ΔH 7 kJ/mol
  broken: C-Br in ClC1CC(Br)CO1 283, Cl-H in Cl (hydrogen chloride) 431
  formed: C-Cl in ClC1COC(Cl)C1 342, Br-H in Br (hydrogen bromide) 365

ClC1CC(Cc2ccccc2)CO1 + CCl (chloromethane) → CC1COC(Cl)C1 + ClCc1ccccc1 (chloromethylbenzene): ΔH 0 kJ/mol
  broken: C-C in ClC1CC(Cc2ccccc2)CO1 319, C-Cl in CCl (chloromethane) 350
  formed: C-C in CC1COC(Cl)C1 369, C-Cl in ClCc1ccccc1 (chloromethylbenzene) 300